**Computed vibrations (isolated molecules, harmonic)**

Cc1nc(NO)c(Sc2ccccc2S)c2ncsc12, C13H11N3OS3

Vibrational wavenumbers, cm⁻¹: 29, 38, 42, 56, 74, 123, 143, 149, 159, 182, 208, 224, 238, 254, 275, 314, 360, 370, 392, 404, 430, 443, 448, 463, 476, 503, 537, 556, 591, 612, 637, 665, 684, 714, 728, 751, 754, 768, 781, 823, 866, 879, 885, 919, 971, 974, 1001, 1052, 1055, 1061, 1066, 1085, 1115, 1135, 1138, 1152, 1179, 1276, 1281, 1296, 1308, 1360, 1391, 1404, 1433, 1460, 1465, 1487, 1490, 1491, 1504, 1559, 1590, 1600, 1616, 1624, 2652, 3040, 3105, 3155, 3180, 3184, 3198, 3212, 3218, 3532, 3575
Zero-point energy: 578 kJ/mol
Entropy at 298.15 K (vibrations below 60 cm^-1 counted as 60): 579.4 J/(mol K)
Rotational constants (GHz): 0.446, 0.211, 0.170

C=C(C)[C@H](O)CCc1ccccc1, C12H16O

Vibrational wavenumbers, cm⁻¹: 29, 34, 49, 68, 154, 168, 184, 211, 262, 327, 350, 364, 373, 411, 484, 494, 538, 570, 591, 629, 711, 741, 758, 774, 804, 860, 886, 927, 930, 951, 981, 988, 1003, 1005, 1019, 1044, 1051, 1067, 1072, 1085, 1111, 1171, 1184, 1198, 1223, 1235, 1305, 1322, 1335, 1339, 1359, 1371, 1379, 1411, 1432, 1462, 1477, 1486, 1490, 1498, 1506, 1533, 1632, 1654, 1701, 3021, 3037, 3040, 3049, 3090, 3104, 3109, 3130, 3138, 3164, 3174, 3185, 3193, 3206, 3227, 3832
Zero-point energy: 661 kJ/mol
Entropy at 298.15 K (vibrations below 60 cm^-1 counted as 60): 475.7 J/(mol K)
Rotational constants (GHz): 1.511, 0.421, 0.407

N#CC[C@H](Br)CCCc1ccccc1, C12H14BrN

Vibrational wavenumbers, cm⁻¹: 28, 42, 59, 75, 87, 117, 161, 201, 238, 248, 331, 346, 370, 381, 413, 435, 500, 508, 565, 628, 671, 714, 763, 764, 835, 863, 875, 895, 927, 935, 951, 990, 1008, 1018, 1034, 1048, 1063, 1074, 1105, 1125, 1168, 1175, 1200, 1200, 1221, 1237, 1269, 1302, 1328, 1337, 1356, 1360, 1377, 1387, 1412, 1474, 1480, 1487, 1493, 1499, 1533, 1630, 1653, 2295, 3020, 3037, 3042, 3068, 3073, 3081, 3092, 3121, 3145, 3167, 3175, 3186, 3197, 3208
Zero-point energy: 609 kJ/mol
Entropy at 298.15 K (vibrations below 60 cm^-1 counted as 60): 499.9 J/(mol K)
Rotational constants (GHz): 0.629, 0.394, 0.340

NC[C@H](O)c1nnc(NO)s1, C4H8N4O2S

Vibrational wavenumbers, cm⁻¹: 27, 70, 90, 136, 149, 208, 271, 302, 318, 336, 379, 419, 477, 558, 591, 602, 621, 651, 688, 775, 790, 878, 882, 916, 974, 1040, 1071, 1111, 1126, 1185, 1196, 1270, 1331, 1355, 1372, 1392, 1416, 1442, 1445, 1496, 1522, 1542, 1657, 3051, 3070, 3112, 3517, 3520, 3608, 3696, 3818
Zero-point energy: 380 kJ/mol
Entropy at 298.15 K (vibrations below 60 cm^-1 counted as 60): 435.9 J/(mol K)
Rotational constants (GHz): 2.404, 0.556, 0.484

CC(=O)ON1CC[C@H](S(C)(=O)=O)C1, C7H13NO4S

Vibrational wavenumbers, cm⁻¹: 25, 56, 62, 71, 102, 116, 195, 211, 231, 253, 290, 323, 353, 373, 433, 439, 467, 518, 567, 609, 635, 691, 721, 792, 854, 914, 918, 936, 977, 980, 1004, 1018, 1022, 1056, 1072, 1080, 1123, 1158, 1178, 1196, 1226, 1255, 1264, 1287, 1305, 1327, 1352, 1366, 1369, 1377, 1407, 1455, 1459, 1484, 1488, 1506, 1520, 1538, 1820, 3004, 3008, 3061, 3068, 3092, 3100, 3127, 3132, 3144, 3148, 3167, 3179, 3181
Zero-point energy: 552 kJ/mol
Entropy at 298.15 K (vibrations below 60 cm^-1 counted as 60): 490.8 J/(mol K)
Rotational constants (GHz): 1.435, 0.434, 0.377